**Proton affinities of C=CCC=Cc1cccc(N(C)C)c1 (calculated, gas phase, 298.15 K, ±0.6 kcal/mol)**

ion formed: atom, proton affinity (kcal/mol)
C=CCC=Cc1cccc([NH+](C)C)c1: N, 227.5